**Conformers (computed, isolated molecules, atoms numbered as in the SMILES, hydrogens last, from a machine-learned potential, ±0.4 kJ/mol)**

O=CCOC(=O)[C@@H](O)c1ccccc1

conformer,shape,relative energy (kJ/mol)
1,O1-C2-C3-O4 1°; C2-C3-O4-C5 75°; C3-O4-C5-O6 5°; O4-C5-C7-O8 177°; C5-C7-O8-H19 -4°; hydrogen bond O8-H···O6 2.04 Å,0.00
2,O1-C2-C3-O4 -180°; C2-C3-O4-C5 -70°; C3-O4-C5-O6 -3°; O4-C5-C7-O8 168°; C5-C7-O8-H19 8°; hydrogen bond O8-H···O6 2.06 Å,0.77
3,O1-C2-C3-O4 -177°; C2-C3-O4-C5 70°; C3-O4-C5-O6 -5°; O4-C5-C7-O8 167°; C5-C7-O8-H19 10°; hydrogen bond O8-H···O6 2.06 Å,2.09
4,O1-C2-C3-O4 0°; C2-C3-O4-C5 -176°; C3-O4-C5-O6 -4°; O4-C5-C7-O8 166°; C5-C7-O8-H19 13°; hydrogen bond O8-H···O6 2.07 Å,5.91

COC(=O)C=C=CCCC(C)=O

conformer,shape,relative energy (kJ/mol)
1,C1-O2-C3-O4 1°; O2-C3-C5-C6 0°; C6-C7-C8-C9 -8°; C7-C8-C9-C10 -71°; C8-C9-C10-C11 154°,0.00
2,C1-O2-C3-O4 0°; O2-C3-C5-C6 -174°; C6-C7-C8-C9 66°; C7-C8-C9-C10 61°; C8-C9-C10-C11 -160°,1.15
3,C1-O2-C3-O4 -1°; O2-C3-C5-C6 -2°; C6-C7-C8-C9 -1°; C7-C8-C9-C10 -179°; C8-C9-C10-C11 -176°,3.46
4,C1-O2-C3-O4 0°; O2-C3-C5-C6 -178°; C6-C7-C8-C9 -111°; C7-C8-C9-C10 -65°; C8-C9-C10-C11 170°,5.51
5,C1-O2-C3-O4 0°; O2-C3-C5-C6 -180°; C6-C7-C8-C9 -109°; C7-C8-C9-C10 -177°; C8-C9-C10-C11 99°,13.25

c1ccc(CCC[C@@H]2CCCC[C@@H]3CCSC[C@@H]3N2)cc1

conformer,shape,relative energy (kJ/mol)
1,C3-C4-C5-C6 -104°; C4-C5-C6-C7 -177°; C5-C6-C7-C8 54°; C6-C7-C8-C9 178°; C12 on C13 equatorial; N19 on C18 axial,0.00
2,C3-C4-C5-C6 113°; C4-C5-C6-C7 -52°; C5-C6-C7-C8 -58°; C6-C7-C8-C9 -68°; C12 on C13 equatorial; N19 on C18 axial,3.48
3,C3-C4-C5-C6 -111°; C4-C5-C6-C7 61°; C5-C6-C7-C8 -80°; C6-C7-C8-C9 -65°; C12 on C13 axial; N19 on C18 equatorial,5.18
4,C3-C4-C5-C6 109°; C4-C5-C6-C7 -61°; C5-C6-C7-C8 -168°; C6-C7-C8-C9 -61°; C12 on C13 equatorial; N19 on C18 axial,5.75

c1ccc(CCC[C@@H]2CCCC[C@H]3CCSC[C@@H]3N2)cc1

conformer,shape,relative energy (kJ/mol)
1,C3-C4-C5-C6 125°; C4-C5-C6-C7 -87°; C5-C6-C7-C8 63°; C6-C7-C8-C9 -178°; C12 on C13 equatorial; N19 on C18 equatorial,0.00
2,C3-C4-C5-C6 87°; C4-C5-C6-C7 -178°; C5-C6-C7-C8 63°; C6-C7-C8-C9 -174°; C12 on C13 equatorial; N19 on C18 equatorial,1.92
3,C3-C4-C5-C6 -73°; C4-C5-C6-C7 -65°; C5-C6-C7-C8 -180°; C6-C7-C8-C9 -168°; C12 on C13 equatorial; N19 on C18 equatorial,3.18
4,C3-C4-C5-C6 71°; C4-C5-C6-C7 61°; C5-C6-C7-C8 -175°; C6-C7-C8-C9 -60°; C12 on C13 equatorial; N19 on C18 equatorial,4.80
5,C3-C4-C5-C6 71°; C4-C5-C6-C7 64°; C5-C6-C7-C8 -174°; C6-C7-C8-C9 -70°; C12 on C13 equatorial; N19 on C18 equatorial,5.22

N/C(CCO)=N\O

conformer,shape,relative energy (kJ/mol)
1,H8-N1-C2-C3 165°; N1-C2-C3-C4 172°; C2-C3-C4-O5 64°; C3-C4-O5-H14 -63°; C2-N6-O7-H15 179°; hydrogen bond O5-H···N6 2.12 Å,0.00
2,H8-N1-C2-C3 -167°; N1-C2-C3-C4 67°; C2-C3-C4-O5 -69°; C3-C4-O5-H14 177°; C2-N6-O7-H15 180°; hydrogen bond N1-H···O5 2.16 Å,2.97
3,H8-N1-C2-C3 -168°; N1-C2-C3-C4 -68°; C2-C3-C4-O5 65°; C3-C4-O5-H14 -64°; C2-N6-O7-H15 -177°,4.31
4,H8-N1-C2-C3 167°; N1-C2-C3-C4 -60°; C2-C3-C4-O5 68°; C3-C4-O5-H14 74°; C2-N6-O7-H15 179°; hydrogen bond N1-H···O5 2.15 Å,4.38
5,H8-N1-C2-C3 -9°; N1-C2-C3-C4 -47°; C2-C3-C4-O5 74°; C3-C4-O5-H14 -174°; C2-N6-O7-H15 -178°; hydrogen bond N1-H···O5 2.19 Å,5.88

CC(C)c1ccc2cc(Cl)oc2c1

conformer,shape,relative energy (kJ/mol)
1,C1-C2-C4-C5 -62°,0.00
2,C1-C2-C4-C5 119°,0.15